## Bond dissociation enthalpy by substituent, computed (isolated molecules, 298.15 K, ±0.018 eV)

substituent: molecule, product, bond dissociation enthalpy (eV)
- bromo: C=CCC(C)Br, C=CC[CH]Br + [CH3], 3.903
- isopropyl: C=CCC(C)C(C)C, C=CC[CH]C(C)C + [CH3], 3.801
- chloro: C=CCC(C)Cl, C=CC[CH]Cl + [CH3], 3.868
- azidocarbonyl: C=CCC(C)C(=O)N=[N+]=[N-], C=CC[CH]C(=O)N=[N+]=[N-] + [CH3], 3.572
- aminomethyl: C=CCC(C)CN, C=CC[CH]CN + [CH3], 3.864